Heats of reaction, computed (isolated molecules, 298.15 K, from a machine-learned potential, ±3 kJ/mol):

| reaction | type | reaction enthalpy (kJ/mol) | ΔG (kJ/mol) |
| --- | --- | --- | --- |
| CP(C)COC(=O)CF + ClCl ⇌ CP(C)C(Cl)OC(=O)CF + Cl | chlorination of a saturated carbon | -119 | -117 |